**Conformers, calculated (isolated molecules, atoms numbered as in the SMILES, hydrogens last, machine-learned potential, ±0.1 kcal/mol)**

CN(CF)C(=O)CN

| conformer | shape | energy above the lowest (kcal/mol) |
| --- | --- | --- |
| 1 | C1-N2-C3-F4 78°; C1-N2-C5-O6 8°; N2-C5-C7-N8 -179°; C5-C7-N8-H16 -61° | 0.00 |
| 2 | C1-N2-C3-F4 78°; C1-N2-C5-O6 6°; N2-C5-C7-N8 -64°; C5-C7-N8-H16 -63° | 1.08 |
| 3 | C1-N2-C3-F4 81°; C1-N2-C5-O6 6°; N2-C5-C7-N8 -68°; C5-C7-N8-H16 -179° | 1.18 |
| 4 | C1-N2-C3-F4 76°; C1-N2-C5-O6 7°; N2-C5-C7-N8 82°; C5-C7-N8-H16 62° | 1.81 |

CN(CF)C(=O)COc1ccccc1

| conformer | shape | energy above the lowest (kcal/mol) |
| --- | --- | --- |
| 1 | C1-N2-C3-F4 78°; C1-N2-C5-O6 6°; N2-C5-C7-O8 43°; C5-C7-O8-C9 69°; C7-O8-C9-C10 0° | 0.00 |
| 2 | C1-N2-C3-F4 73°; C1-N2-C5-O6 9°; N2-C5-C7-O8 49°; C5-C7-O8-C9 69°; C7-O8-C9-C10 0° | 0.01 |
| 3 | C1-N2-C3-F4 74°; C1-N2-C5-O6 3°; N2-C5-C7-O8 -57°; C5-C7-O8-C9 -180°; C7-O8-C9-C10 0° | 0.31 |
| 4 | C1-N2-C3-F4 72°; C1-N2-C5-O6 8°; N2-C5-C7-O8 58°; C5-C7-O8-C9 -176°; C7-O8-C9-C10 174° | 1.39 |
| 5 | C1-N2-C3-F4 -79°; C1-N2-C5-O6 -9°; N2-C5-C7-O8 178°; C5-C7-O8-C9 179°; C7-O8-C9-C10 0° | 2.76 |

CN(CF)C(=O)Cc1ccc(N)cc1

| conformer | shape | energy above the lowest (kcal/mol) |
| --- | --- | --- |
| 1 | C1-N2-C3-F4 82°; C1-N2-C5-O6 7°; N2-C5-C7-C8 -75°; C5-C7-C8-C9 -43°; C10-C11-N12-H24 -156° | 0.00 |
| 2 | C1-N2-C3-F4 69°; C1-N2-C5-O6 5°; N2-C5-C7-C8 79°; C5-C7-C8-C9 48°; C10-C11-N12-H24 -155° | 1.05 |
| 3 | C1-N2-C3-F4 69°; C1-N2-C5-O6 -174°; N2-C5-C7-C8 76°; C5-C7-C8-C9 46°; C10-C11-N12-H24 156° | 1.06 |
| 4 | C1-N2-C3-F4 78°; C1-N2-C5-O6 7°; N2-C5-C7-C8 -177°; C5-C7-C8-C9 -90°; C10-C11-N12-H24 156° | 1.97 |